Geometry (calculated, isolated molecules, Å, at the energy minimum)

**CCCOc1cccc(C=O)c1, C10H12O2**

24
CCCOc1cccc(C=O)c1
H -3.02 3.24 -1.80
C 1.75 -3.37 0.32
H 3.67 -1.86 1.41
H 1.54 1.87 1.23
C 2.79 -1.29 1.15
O -0.56 0.96 0.20
H 2.70 -3.86 0.63
H -3.63 0.94 -1.00
C -2.25 2.48 -1.63
H -2.97 1.89 0.32
H -2.02 2.03 -2.60
H -0.28 -1.74 -0.21
H -1.36 2.98 -1.27
C -2.72 1.43 -0.64
C -1.69 0.35 -0.41
H -2.08 -0.43 0.26
C 1.60 0.80 1.06
C 1.70 -1.92 0.58
C 0.54 -1.20 0.24
O 0.86 -4.01 -0.18
H -1.40 -0.12 -1.35
C 2.74 0.09 1.39
C 0.50 0.16 0.48
H 3.58 0.60 1.83

Rotational constants (GHz): 1.618, 0.506, 0.398

**O=C(O)COCOCc1ccco1, C8H10O5**

23
O=C(O)COCOCc1ccco1
H -0.19 3.03 -0.80
H 2.15 -0.73 2.16
H 1.01 1.72 -0.78
H -0.73 1.04 1.59
C 1.36 -1.17 1.59
C 0.11 2.11 -0.30
O -0.09 -0.02 -2.18
C 0.07 -1.36 -1.75
H 0.94 -1.73 -2.30
H 0.04 -2.31 2.88
O -0.18 1.68 2.06
H -1.41 1.47 -2.30
H -2.04 -0.02 -1.52
C 0.29 -1.95 1.90
O 1.22 3.29 1.43
C -0.41 -2.17 0.68
C -1.18 0.65 -1.63
O -0.93 1.14 -0.34
C 0.44 2.43 1.14
H -0.80 -1.96 -2.03
H -1.31 -2.74 0.53
C 0.28 -1.52 -0.29
O 1.37 -0.90 0.25

Rotational constants (GHz): 1.065, 0.733, 0.515

**OC/N=C\CC(F)(F)F, C4H6F3NO**

15
OC/N=C\CC(F)(F)F
H -0.70 3.25 -1.40
O -1.40 2.91 -0.84
C 0.80 -2.10 0.61
F 2.11 -1.90 0.79
H 1.29 -0.46 -1.36
F 0.67 -2.88 -0.47
H -1.72 1.12 0.01
C 0.05 -0.81 0.46
C 0.53 -0.01 -0.72
H 0.18 -0.24 1.39
H -1.01 -1.05 0.36
H -0.40 2.06 0.75
C -0.88 1.78 -0.20
N 0.11 1.14 -1.04
F 0.37 -2.80 1.67

Rotational constants (GHz): 4.199, 0.656, 0.635

**O=C(Cl)C(=O)c1ccc([N+](=O)[O-])cc1, C8H4ClNO4**

18
O=C(Cl)C(=O)c1ccc([N+](=O)[O-])cc1
H -2.08 -0.95 -0.88
C -1.98 0.74 1.13
C -1.06 -0.66 -0.67
C -0.81 0.25 0.36
O -3.11 0.35 0.95
N 2.40 -1.36 -1.86
H -0.18 -1.89 -2.21
C 0.50 0.63 0.66
C -1.74 1.84 2.18
O 3.52 -0.99 -1.57
O 2.12 -2.15 -2.75
C 1.56 0.10 -0.07
O -1.09 2.81 1.99
C 1.28 -0.80 -1.09
C -0.01 -1.19 -1.41
H 2.58 0.37 0.13
H 0.71 1.34 1.44
Cl -2.62 1.56 3.67

Rotational constants (GHz): 1.884, 0.260, 0.237